Isomers of C10H18N2O2 (calculated, gas phase, 298.15 K, machine-learned potential, ±1 kJ/mol)

isomer: enthalpy above the lowest of these (kJ/mol)
NC[C@]1(C(N)=O)C[C@H]2CCCC[C@H]2O1: 0
NC[C@]1(C(N)=O)C[C@@H]2CCCC[C@H]2O1: 5
NC[C@]1(C(N)=O)C[C@H]2CCCC[C@@H]2O1: 9
NC[C@]1(C(N)=O)C[C@@H]2CCCC[C@@H]2O1: 6